Computed geometry and vibrations (gas phase, Å, at the energy minimum)

C[S@](=O)CSC(=O)COC(F)(F)F, C5H7F3O3S2

Vibrational wavenumbers, cm⁻¹: 20, 33, 47, 57, 65, 73, 156, 183, 208, 253, 263, 308, 322, 359, 387, 443, 486, 502, 537, 591, 627, 663, 672, 684, 736, 768, 819, 874, 949, 976, 1002, 1096, 1115, 1135, 1152, 1204, 1216, 1240, 1317, 1328, 1330, 1387, 1412, 1458, 1473, 1484, 1757, 3043, 3071, 3090, 3151, 3151, 3152, 3160
Zero-point energy: 341 kJ/mol
Entropy at 298.15 K (vibrations below 60 cm^-1 counted as 60): 511.7 J/(mol K)
Rotational constants (GHz): 1.240, 0.305, 0.279

20
C[S@](=O)CSC(=O)COC(F)(F)F
O -1.5241 -0.6462 2.1705
C -0.2804 -1.3384 2.1070
H -0.1774 -0.7971 -2.8410
F -1.1828 0.4442 4.0760
H -0.4709 -2.3730 2.3808
H 0.0211 1.5634 -3.3854
S 1.6495 0.5157 -2.0026
C -1.4808 0.5532 2.7796
H 0.9491 -1.7279 -1.8043
F -0.5641 1.3628 2.2424
O 1.3830 -1.8254 0.4921
O 2.4448 0.2150 -3.2129
H 1.1351 2.7205 -2.6135
H -0.1912 2.0161 -1.6541
C 0.3943 -0.7986 -1.9141
C 0.3105 -1.3273 0.7096
F -2.6651 1.1146 2.6635
S -0.7235 -0.5881 -0.5304
C 0.5204 1.8379 -2.4577
H 0.4523 -0.9214 2.7945

C[S@](=O)CSC(=O)C[Si](C)(C)C, C7H16O2S2Si

Vibrational wavenumbers, cm⁻¹: 36, 50, 55, 56, 82, 122, 154, 160, 169, 177, 183, 191, 215, 216, 222, 254, 258, 279, 336, 364, 402, 485, 536, 624, 654, 657, 689, 696, 698, 702, 712, 731, 781, 786, 830, 836, 875, 878, 890, 949, 975, 1038, 1104, 1130, 1151, 1196, 1214, 1289, 1293, 1300, 1331, 1397, 1448, 1452, 1454, 1460, 1462, 1468, 1473, 1475, 1479, 1756, 3025, 3026, 3027, 3041, 3047, 3048, 3106, 3109, 3111, 3112, 3114, 3121, 3125, 3136, 3147, 3159
Zero-point energy: 579 kJ/mol
Entropy at 298.15 K (vibrations below 60 cm^-1 counted as 60): 560.2 J/(mol K)
Rotational constants (GHz): 1.071, 0.380, 0.347

28
C[S@](=O)CSC(=O)C[Si](C)(C)C
C 0.4814 1.2078 1.5643
Si 0.5854 -0.6895 1.7800
C -0.1795 1.5757 0.2890
C 1.8233 -1.3933 0.5837
H 1.9821 -2.4535 0.7901
S -0.1772 0.1296 -3.0885
H 1.2415 -2.0183 3.7558
H 1.4909 1.6197 1.6172
H -1.3946 -1.2516 0.4459
C -1.6927 0.3608 -4.0236
H -1.0942 -2.4832 1.6765
H -1.8968 -0.5734 -4.5397
C -0.1489 1.8219 -2.4066
H 2.1223 -0.4934 3.7190
H -1.5555 1.1651 -4.7452
H 1.4536 -1.2985 -0.4375
H -1.1379 2.0681 -2.0163
O -0.5040 -0.7850 -1.9695
C -1.1016 -1.4088 1.4848
H -1.8551 -0.9535 2.1282
H 0.4405 -0.5294 4.2549
H -2.4939 0.5903 -3.3235
C 1.1487 -0.9525 3.5415
H -0.1175 1.5980 2.3882
H 0.1565 2.5078 -3.1945
H 2.7886 -0.8901 0.6555
S 1.0031 1.8851 -1.0451
O -1.3686 1.6444 0.1155

CSC(=O)CC(F)F, C4H6F2OS

Vibrational wavenumbers, cm⁻¹: 30, 65, 97, 108, 158, 234, 294, 378, 463, 514, 560, 578, 740, 796, 895, 976, 983, 1032, 1095, 1130, 1157, 1241, 1326, 1357, 1406, 1437, 1461, 1468, 1480, 1735, 3067, 3072, 3126, 3140, 3169, 3170
Zero-point energy: 263 kJ/mol
Entropy at 298.15 K (vibrations below 60 cm^-1 counted as 60): 402.1 J/(mol K)
Rotational constants (GHz): 4.093, 0.803, 0.782

14
CSC(=O)CC(F)F
F 1.9366 -1.2107 -2.6540
C -1.6157 0.7885 2.1697
H -1.8858 0.5646 3.1977
C 0.0796 0.2852 0.1310
H 2.0879 0.2130 -0.5408
S -0.3032 -0.3542 1.7220
C 0.8570 -0.7006 -2.0076
H -2.4709 0.6439 1.5172
C 1.2131 -0.4367 -0.5671
H 0.5163 0.1845 -2.5385
H 1.4582 -1.3793 -0.0806
H -1.2588 1.8101 2.0868
F -0.1254 -1.6367 -2.0691
O -0.4891 1.2283 -0.3667